Relaxed molecules, calculated positions (Å). Atoms in no particular order

Positions:
O1 -1.736 1.003 -0.584
C2 -1.638 -0.336 -1.103
C3 -1.026 1.117 0.560
C4 1.318 -1.439 2.134
H5 -0.503 -2.027 -0.336
H6 -2.542 -0.880 -0.829
N7 1.637 -2.502 2.455
H8 -1.564 -0.268 -2.184
H9 -1.184 -0.735 1.527
C10 0.860 -0.118 1.703
C11 -0.431 -0.235 0.910
H12 2.029 1.179 -2.356
C13 -0.400 -0.949 -0.445
H14 1.643 0.340 1.101
O15 -0.915 2.145 1.162
S16 1.121 -0.757 -1.405
C17 1.144 1.015 -1.745
H18 1.233 1.609 -0.837
H19 0.264 1.329 -2.302
H20 0.691 0.512 2.575

SMILES: CS[C@@H]1COC(=O)[C@@H]1CC#N

---

Positions:
H1 2.011 1.052 -3.435
H2 2.940 1.364 -1.963
C3 -0.490 -1.324 1.274
C4 1.041 0.505 -1.647
H5 -0.897 -2.275 1.621
H6 -2.900 -0.050 1.762
H7 0.537 -1.207 1.623
H8 -1.400 -0.217 3.624
Si9 -1.481 0.003 2.167
H10 -1.563 -1.625 -0.827
C11 0.284 -0.214 -1.026
B12 -0.650 -1.118 -0.250
C13 1.942 1.370 -2.397
H14 1.572 2.393 -2.381
H15 -0.948 1.342 1.856

SMILES: CC#CBC[SiH3]

---

Positions:
H1 4.312 -0.284 -0.603
H2 -0.297 0.342 -0.872
H3 -3.567 -0.436 -2.390
H4 -1.802 -0.816 -1.993
C5 1.549 0.723 1.171
H6 -1.503 -1.666 1.107
C7 3.713 0.166 0.174
C8 -2.721 -0.314 -1.733
C9 -0.763 -1.356 0.349
H10 4.234 0.650 0.990
C11 -2.878 0.445 -0.649
H12 1.882 -0.387 -0.681
O13 -0.059 -2.147 -0.225
H14 2.077 1.188 1.996
C15 0.209 0.747 1.189
O16 -1.956 0.736 0.307
H17 -0.318 1.204 2.015
C18 -0.677 0.151 0.134
H19 -3.815 0.930 -0.417
C20 2.375 0.126 0.135

SMILES: C=C/C=C\[C@@H](C=O)OC=C

---

Positions:
H1 2.918 -0.138 -0.333
H2 4.046 -2.009 0.839
C3 0.235 0.423 -0.299
C4 0.998 -2.702 1.695
C5 2.971 -1.897 0.901
N6 2.326 -2.819 1.618
H7 0.488 -3.459 2.275
F8 -2.138 3.174 1.526
H9 -2.655 -1.818 -1.897
C10 -0.943 -0.580 -2.066
H11 -3.002 -0.185 -2.450
C12 0.960 -0.730 0.341
C13 0.274 -1.686 1.084
H14 -2.232 -1.353 -3.559
C15 -1.082 3.585 0.814
F16 -0.186 4.044 1.695
F17 -1.464 4.585 0.045
C18 -2.299 -1.010 -2.534
O19 -1.019 0.008 -0.847
O20 0.091 -0.730 -2.658
O21 -0.583 2.619 0.034
H22 -0.803 -1.652 1.175
C23 2.340 -0.844 0.249
H24 0.846 0.853 -1.091
H25 -0.831 1.104 1.433
H26 0.825 1.744 1.276
C27 -0.081 1.475 0.735

SMILES: CC(=O)O[C@@H](COC(F)(F)F)c1ccncc1

---

Positions:
H1 -0.511 0.877 -2.620
C2 -0.181 1.214 -1.638
O3 -1.235 1.892 -0.979
C4 0.939 0.392 0.252
C5 0.030 -1.726 1.318
H6 3.304 -0.575 1.065
H7 1.868 0.917 0.011
H8 0.319 -2.597 1.903
H9 -2.195 0.133 -0.516
C10 1.221 -0.880 0.985
H11 -3.065 1.678 -0.207
C12 2.466 -1.202 1.335
H13 -0.702 -1.152 1.890
Cl14 -3.251 0.961 -2.438
O15 0.239 0.082 -0.953
H16 -0.463 -2.063 0.407
H17 2.676 -2.100 1.900
H18 0.612 1.956 -1.721
H19 0.318 1.050 0.869
C20 -2.389 1.144 -0.863

SMILES: C=C(C)COCOCCl

---

Positions:
H1 -0.179 -3.828 -2.522
H2 -1.265 1.761 0.665
C3 0.296 0.025 -1.578
H4 2.035 0.769 -0.717
C5 0.274 -1.215 1.287
O6 1.233 3.343 1.382
H7 -2.114 -2.436 -2.126
C8 1.101 0.249 -0.531
H9 0.656 0.328 -2.555
C10 0.825 -0.064 0.881
C11 0.576 2.343 1.569
H12 0.969 0.698 2.873
H13 -1.728 -0.008 -2.202
H14 0.088 -1.397 2.337
C15 -1.069 -0.586 -1.548
C16 1.238 1.006 1.861
H17 2.316 1.167 1.820
C18 -0.060 -2.800 -2.212
C19 -1.120 -2.024 -1.992
H20 0.948 -2.428 -2.085
H21 -1.344 1.892 2.413
H22 0.032 -2.002 0.587
C23 -0.930 2.354 1.517
H24 -1.286 3.374 1.418
H25 -1.493 -0.518 -0.543

SMILES: C=CC/C=C\C(=C)CC(C)=O

---

Positions:
H1 0.826 1.658 2.901
C2 1.064 0.696 2.461
C3 0.320 -0.800 0.821
O4 0.370 -0.113 -1.972
H5 1.051 -0.073 3.238
C6 -0.860 0.050 -1.242
O7 -2.062 -0.966 0.538
O8 1.566 0.694 -3.590
H9 -0.908 1.049 -0.815
H10 1.277 -0.786 0.291
N11 0.524 0.813 -3.011
C12 -0.826 -1.004 -0.145
H13 -1.712 -0.117 -1.896
O14 -0.377 1.591 -3.199
H15 0.329 -1.619 1.549
O16 0.091 0.430 1.474
H17 2.063 0.736 2.019
H18 -1.997 -0.247 1.176
H19 -0.739 -1.992 -0.597

SMILES: COC[C@@H](O)CO[N+](=O)[O-]

---

Positions:
H1 0.867 -2.913 2.004
C2 1.464 -0.881 1.633
C3 -1.327 0.443 -1.792
H4 0.137 -1.717 3.064
C5 0.653 -0.753 0.356
H6 1.840 -2.163 3.302
H7 0.348 1.807 -2.043
H8 -1.102 -0.103 -2.711
H9 0.975 -1.566 -0.305
C10 0.838 0.581 -0.302
H11 -3.194 1.026 -2.404
H12 -2.550 1.961 -1.241
N13 -2.335 1.458 -2.093
O14 2.380 -0.131 1.887
H15 0.336 2.517 0.154
H16 -1.653 -0.284 -1.043
C17 -0.087 1.135 -1.313
H18 1.871 0.891 -0.382
C19 1.064 -1.997 2.562
N20 -0.131 1.622 0.079
H21 -0.396 -0.933 0.586

SMILES: CC(=O)C[C@@H]1N[C@@H]1CN